Bonds broken and formed (calculated, gas phase, 298.15 K, bond dissociation enthalpies in kJ/mol, machine-learned potential, ±2 kJ/mol)

O=C(NCF)c1cccc(Br)c1 + hydrogen ([H][H]) -> O=C(NCF)c1ccccc1 + hydrogen bromide (Br): ΔH -60.0 kJ/mol
  broken: C-Br in O=C(NCF)c1cccc(Br)c1 342.0, H-H in hydrogen ([H][H]) 435.4
  formed: C-H in O=C(NCF)c1ccccc1 472.7, Br-H in hydrogen bromide (Br) 364.7